Calculated isomers (isolated molecules, 298.15 K):

C9H9ClN2O2 (±0.2 kcal/mol):

isomer: relative enthalpy (kcal/mol)
O=C(CCCl)O/N=C\c1ccncc1: 2.3
O=C(CCCl)O/N=C/c1ccncc1: 0.0

C6H6ClF3O (±0.2 kcal/mol):

FC(F)(F)O/C=C/C=C\CCl: 1.8
FC(F)(F)O/C=C\C=C/CCl: 1.6
FC(F)(F)O/C=C/C=C/CCl: 0.4
FC(F)(F)O/C=C\C=C\CCl: 0.0

C6H7NO2 (±0.19 kcal/mol):

C=C/C=N\C(=O)CC=O: 1.5
C=C/C=N/C(=O)CC=O: 0.0

C9H11F3N4O6S (±0.3 kcal/mol):

CO[C@H]1N(C#N)CO[C@]1(S)N(C(=O)CNO)C(=O)OC(F)(F)F: 3.9
CO[C@H]1N(C#N)CO[C@@]1(S)N(C(=O)CNO)C(=O)OC(F)(F)F: 0.0

C14H14N2 (±0.7 kcal/mol):

c1cnc(-c2ccncc2)c(C2CCC2)c1: 14.8
NCc1cccc(/C=C/c2ccncc2)c1: 5.3
C=CCc1ncccc1-c1ccc(N)cc1: 2.2
C=C(C)c1ncccc1-c1ccc(N)cc1: 0.0

C7H10O4 (±0.2 kcal/mol):

COCC(=O)/C=C/CC(=O)O: 0.3
COCC(=O)/C=C\CC(=O)O: 0.0

C11H11ClO (±0.2 kcal/mol):

ClCc1cccc(/C=C\[C@H]2CO2)c1: 1.6
ClCc1cccc(/C=C/[C@H]2CO2)c1: 0.0

C9H16O3 (±0.2 kcal/mol):

CO[C@H]1CCC[C@H](OC(C)=O)C1: 0.0
CO[C@H]1CCC[C@@H](OC(C)=O)C1: 0.0